## Conformers (calculated, gas phase, atoms numbered as in the SMILES, hydrogens last, machine-learned potential, ±0.4 kJ/mol)

### C=C[C@H](C[C@H](C=C)[C@H]1CO1)[N+](=O)[O-]

conformer,shape,relative energy (kJ/mol)
1,C1-C2-C3-C4 -121°; C2-C3-C4-C5 180°; C3-C4-C5-C6 -64°; C4-C5-C6-C7 113°; C4-C5-C8-C9 -140°,0.0
2,C1-C2-C3-C4 -116°; C2-C3-C4-C5 69°; C3-C4-C5-C6 -174°; C4-C5-C6-C7 -6°; C4-C5-C8-C9 -149°,0.7
3,C1-C2-C3-C4 -122°; C2-C3-C4-C5 -180°; C3-C4-C5-C6 -61°; C4-C5-C6-C7 113°; C4-C5-C8-C9 -21°,2.0
4,C1-C2-C3-C4 -1°; C2-C3-C4-C5 -180°; C3-C4-C5-C6 -58°; C4-C5-C6-C7 115°; C4-C5-C8-C9 -138°,5.3
5,C1-C2-C3-C4 -122°; C2-C3-C4-C5 179°; C3-C4-C5-C6 -70°; C4-C5-C6-C7 -12°; C4-C5-C8-C9 91°,6.9

### ClCC=C=Cc1ccncc1

conformer,shape,relative energy (kJ/mol)
1,Cl1-C2-C3-C4 -114°; C4-C5-C6-C7 -1°,0.0
2,Cl1-C2-C3-C4 118°; C4-C5-C6-C7 -175°,0.1
3,Cl1-C2-C3-C4 118°; C4-C5-C6-C7 2°,1.1

19
ClCC=C=Cc1ccncc1 conformer 1, 0.0 kJ/mol
Cl 2.21 1.78 -3.10
C 1.23 2.69 -1.90
C 1.49 2.17 -0.52
C 0.56 1.57 0.18
C -0.37 0.94 0.85
C -0.59 -0.52 0.78
C 0.17 -1.35 -0.04
C -0.10 -2.71 -0.06
N -1.06 -3.29 0.67
C -1.78 -2.48 1.46
C -1.59 -1.11 1.55
H 0.19 2.57 -2.18
H 1.52 3.73 -2.00
H 2.48 2.30 -0.11
H -1.02 1.50 1.51
H 0.96 -0.94 -0.66
H 0.47 -3.37 -0.69
H -2.56 -2.96 2.05
H -2.21 -0.52 2.20

19
ClCC=C=Cc1ccncc1 conformer 2, 0.1 kJ/mol
Cl -2.84 2.26 -2.31
C -1.72 1.01 -2.92
C -0.35 1.22 -2.36
C 0.24 0.33 -1.61
C 0.82 -0.56 -0.83
C 0.70 -0.58 0.63
C 1.42 -1.51 1.38
C 1.31 -1.51 2.76
N 0.53 -0.66 3.44
C -0.17 0.22 2.71
C -0.12 0.30 1.33
H -1.72 1.11 -4.01
H -2.12 0.04 -2.64
H 0.16 2.15 -2.61
H 1.43 -1.33 -1.29
H 2.08 -2.22 0.89
H 1.87 -2.22 3.35
H -0.80 0.90 3.27
H -0.71 1.04 0.81

19
ClCC=C=Cc1ccncc1 conformer 3, 1.1 kJ/mol
Cl 1.16 -4.64 -1.65
C 0.08 -3.35 -1.04
C 0.76 -2.55 0.02
C 1.00 -1.27 -0.11
C 1.21 0.02 -0.25
C 0.26 1.07 0.15
C -0.96 0.78 0.76
C -1.80 1.83 1.11
N -1.51 3.12 0.90
C -0.35 3.38 0.32
C 0.56 2.41 -0.07
H -0.80 -3.85 -0.65
H -0.19 -2.73 -1.89
H 1.06 -3.07 0.92
H 2.14 0.34 -0.69
H -1.25 -0.24 0.96
H -2.75 1.63 1.59
H -0.12 4.43 0.15
H 1.50 2.69 -0.54

### CC(=O)[C@@H]1CCC[C@H]([N+](=O)[O-])N1

conformer,shape,relative energy (kJ/mol)
1,C1-C2-C4-C5 -89°; C7-C8-N9-O10 88°; C2 on C4 equatorial; N9 on C8 equatorial,0.0
2,C1-C2-C4-C5 95°; C7-C8-N9-O10 -157°; C2 on C4 equatorial; N9 on C8 equatorial,1.1
3,C1-C2-C4-C5 -170°; C7-C8-N9-O10 -86°; C2 on C4 equatorial; N9 on C8 equatorial,1.9
4,C1-C2-C4-C5 -73°; C7-C8-N9-O10 54°; hydrogen bond N12-H···O3 2.11 Å,2.6
5,C1-C2-C4-C5 157°; C7-C8-N9-O10 20°; C2 on C4 equatorial; N9 on C8 equatorial,3.6

### CC(=O)c1ccc(/N=C\[C@@H]2C[C@@H]3[C@H](C(C)(C)C)CS[C@@H]3CO2)cc1

conformer,shape,relative energy (kJ/mol)
1,C1-C2-C4-C5 179°; C6-C7-N8-C9 122°; N8-C9-C10-C11 -134°; C12-C13-C14-C15 44°; C9 on C10 equatorial; C13 on C12 equatorial; S19 on C20 axial,0.0
2,C1-C2-C4-C5 -180°; C6-C7-N8-C9 -114°; N8-C9-C10-C11 43°; C12-C13-C14-C15 44°; C9 on C10 equatorial; C13 on C12 equatorial; S19 on C20 axial,0.6
3,C1-C2-C4-C5 -179°; C6-C7-N8-C9 108°; N8-C9-C10-C11 103°; C12-C13-C14-C15 44°; C9 on C10 equatorial; C13 on C12 equatorial; S19 on C20 axial,8.0
4,C1-C2-C4-C5 -177°; C6-C7-N8-C9 102°; N8-C9-C10-C11 93°; C12-C13-C14-C15 162°; C9 on C10 equatorial; C13 on C12 equatorial; S19 on C20 axial,8.3

### FC(F)(F)O/C=C/[C@@H]1C[C@H]1Cl

conformer,shape,relative energy (kJ/mol)
1,F1-C2-O5-C6 -60°; C2-O5-C6-C7 -176°; C6-C7-C8-C9 -23°,0.0
2,F1-C2-O5-C6 -59°; C2-O5-C6-C7 -158°; C6-C7-C8-C9 102°,3.0
3,F1-C2-O5-C6 61°; C2-O5-C6-C7 0°; C6-C7-C8-C9 -25°,5.3

17
FC(F)(F)O/C=C/[C@@H]1C[C@H]1Cl conformer 1, 0.0 kJ/mol
F -2.77 2.07 0.97
C -2.68 1.70 -0.31
F -3.89 1.74 -0.84
F -1.92 2.61 -0.92
O -2.21 0.45 -0.45
C -0.94 0.23 0.06
C -0.36 -0.95 -0.11
C 0.99 -1.27 0.39
C 2.01 -0.20 0.69
C 2.18 -1.09 -0.50
Cl 3.45 -2.30 -0.49
H -0.49 1.06 0.59
H -0.90 -1.72 -0.65
H 1.05 -2.14 1.03
H 2.67 -0.37 1.52
H 1.77 0.84 0.50
H 2.02 -0.67 -1.48

17
FC(F)(F)O/C=C/[C@@H]1C[C@H]1Cl conformer 2, 3.0 kJ/mol
F -0.08 -2.52 -2.41
C -1.16 -1.74 -2.45
F -1.58 -1.66 -3.70
F -2.10 -2.33 -1.72
O -0.90 -0.49 -2.03
C -0.43 -0.38 -0.73
C -0.56 0.76 -0.08
C -0.02 0.99 1.28
C 1.27 1.76 1.48
C 1.21 0.29 1.76
Cl 1.28 -0.27 3.42
H 0.06 -1.26 -0.34
H -1.08 1.58 -0.56
H -0.76 1.16 2.05
H 1.81 2.07 0.60
H 1.32 2.42 2.33
H 1.73 -0.38 1.09

17
FC(F)(F)O/C=C/[C@@H]1C[C@H]1Cl conformer 3, 5.3 kJ/mol
F -1.31 -2.25 2.01
C -1.19 -2.68 0.75
F 0.09 -2.99 0.56
F -1.91 -3.77 0.61
O -1.64 -1.78 -0.15
C -1.05 -0.53 -0.23
C -0.05 -0.05 0.50
C 0.49 1.31 0.28
C 0.37 2.03 -1.04
C 1.69 1.49 -0.60
Cl 2.95 2.60 -0.13
H -1.55 0.04 -1.00
H 0.41 -0.63 1.28
H 0.49 1.96 1.15
H 0.24 3.10 -1.01
H -0.12 1.54 -1.87
H 2.08 0.62 -1.10

### FC(F)(F)O/C=C\[C@@H]1C[C@@H]1Cl

conformer,shape,relative energy (kJ/mol)
1,F1-C2-O5-C6 60°; C2-O5-C6-C7 169°; C6-C7-C8-C9 -73°,0.0
2,F1-C2-O5-C6 162°; C2-O5-C6-C7 20°; C6-C7-C8-C9 -121°,14.8
3,F1-C2-O5-C6 -43°; C2-O5-C6-C7 -20°; C6-C7-C8-C9 -157°,15.6

17
FC(F)(F)O/C=C\[C@@H]1C[C@@H]1Cl conformer 1, 0.0 kJ/mol
F -2.63 1.13 -2.37
C -1.32 1.32 -2.19
F -0.70 0.67 -3.17
F -1.06 2.61 -2.30
O -0.92 0.92 -0.97
C -1.12 -0.42 -0.68
C -0.57 -0.95 0.40
C 0.28 -0.18 1.34
C 1.68 0.22 0.93
C 1.48 -0.83 1.98
Cl 1.86 -2.49 1.60
H -1.76 -0.96 -1.36
H -0.76 -2.00 0.60
H -0.24 0.52 1.97
H 2.06 1.18 1.24
H 2.02 -0.13 -0.04
H 1.70 -0.59 3.01

17
FC(F)(F)O/C=C\[C@@H]1C[C@@H]1Cl conformer 2, 14.8 kJ/mol
F -3.31 1.54 -1.08
C -2.20 0.89 -0.76
F -2.55 -0.35 -0.42
F -1.66 1.47 0.31
O -1.39 0.92 -1.84
C -0.03 0.68 -1.77
C 0.72 0.06 -0.85
C 0.36 -0.59 0.42
C 0.99 -0.09 1.71
C 1.39 -1.41 1.16
Cl 3.00 -1.62 0.51
H 0.42 1.07 -2.66
H 1.77 0.05 -1.11
H -0.64 -0.97 0.51
H 1.71 0.71 1.61
H 0.38 -0.06 2.60
H 1.05 -2.31 1.65

17
FC(F)(F)O/C=C\[C@@H]1C[C@@H]1Cl conformer 3, 15.6 kJ/mol
F 1.57 0.91 1.43
C 0.52 1.12 2.21
F -0.25 2.05 1.62
F 0.93 1.63 3.36
O -0.16 -0.00 2.49
C -0.44 -0.97 1.54
C -0.47 -0.94 0.21
C -0.20 0.13 -0.76
C -0.81 -0.01 -2.15
C 0.66 -0.15 -1.97
Cl 1.40 -1.73 -2.17
H -0.69 -1.88 2.07
H -0.72 -1.90 -0.21
H -0.11 1.13 -0.39
H -1.18 0.88 -2.64
H -1.36 -0.91 -2.34
H 1.32 0.63 -2.31